Deprotonation enthalpy by substituent (computed, isolated molecules, 298.15 K, machine-learned potential, ±0.5 kcal/mol):

| substituent | molecule | product | deprotonation enthalpy (kcal/mol) |
| --- | --- | --- | --- |
| nitro | O=[N+]([O-])NC(=S)NCF | O=[N+]([O-])NC(=S)[N-]CF | 326.9 |
| formyl | O=CNC(=S)NCF | O=CNC(=S)[N-]CF | 328.5 |
| phenyl | FCNC(=S)Nc1ccccc1 | FC[N-]C(=S)Nc1ccccc1 | 332.1 |
| hydroxymethyl | OCNC(=S)NCF | OCNC(=S)[N-]CF | 334.7 |
| amino | NNC(=S)NCF | NNC(=S)[N-]CF | 336.8 |
| H | NC(=S)NCF | NC(=S)[N-]CF | 339.6 |
| ethyl | CCNC(=S)NCF | CCNC(=S)[N-]CF | 340.6 |
| dimethylamino | CN(C)NC(=S)NCF | CN(C)NC(=S)[N-]CF | 342.4 |